Computed bonds broken and formed (isolated molecules, 298.15 K, bond dissociation enthalpies in kcal/mol, from a machine-learned potential, ±0.5 kcal/mol):

N#Cc1cc(S)cc(Br)n1 + methane, C -> bromomethane, CBr + N#Cc1cc(S)ccn1
Broken: Br-C in N#Cc1cc(S)cc(Br)n1 77.2, C-H in methane, C 104.7
Formed: Br-C in bromomethane, CBr 70.2, C-H in N#Cc1cc(S)ccn1 108.4
ΔH = 181.9 - 178.6 = 3.3 kcal/mol